Bond strengths, computed (isolated molecules, 298.15 K, machine-learned potential, ±0.02 eV):

NCc1cc2ccc(S)cc2o1

bond  radicals formed                                bond dissociation enthalpy (eV)
C-N   amino radical ([NH2]) + [CH2]c1cc2ccc(S)cc2o1  3.008
C-C   [CH2]N + Sc1ccc2c[c]oc2c1                      4.566
C-S   NCc1cc2cc[c]cc2o1 + sulfanyl radical ([SH])    3.797
N-H   [NH]Cc1cc2ccc(S)cc2o1 + hydrogen atom ([H])    4.381
C-H   N[CH]c1cc2ccc(S)cc2o1 + hydrogen atom ([H])    3.442
C-H   NCc1[c]c2ccc(S)cc2o1 + hydrogen atom ([H])     5.209
C-H   NCc1cc2[c]cc(S)cc2o1 + hydrogen atom ([H])     4.914
C-H   NCc1cc2c[c]c(S)cc2o1 + hydrogen atom ([H])     4.912
S-H   NCc1cc2ccc([S])cc2o1 + hydrogen atom ([H])     3.399
C-H   NCc1cc2ccc(S)[c]c2o1 + hydrogen atom ([H])     4.989

NCc1cc2ccccc2o1

bond  radicals formed                             bond dissociation enthalpy (eV)
C-N   amino radical ([NH2]) + [CH2]c1cc2ccccc2o1  3.033
C-C   [CH2]N + [c]1cc2ccccc2o1                    4.555
N-H   [NH]Cc1cc2ccccc2o1 + hydrogen atom ([H])    4.380
C-H   N[CH]c1cc2ccccc2o1 + hydrogen atom ([H])    3.458
C-H   NCc1[c]c2ccccc2o1 + hydrogen atom ([H])     5.205
C-H   NCc1cc2[c]cccc2o1 + hydrogen atom ([H])     4.915
C-H   NCc1cc2c[c]ccc2o1 + hydrogen atom ([H])     4.908
C-H   NCc1cc2cc[c]cc2o1 + hydrogen atom ([H])     4.903
C-H   NCc1cc2ccc[c]c2o1 + hydrogen atom ([H])     4.982

NCc1ccc2cc(C3CC3)oc2c1

bond  radicals formed                                    bond dissociation enthalpy (eV)
C-N   amino radical ([NH2]) + [CH2]c1ccc2cc(C3CC3)oc2c1  3.127
C-C   [CH2]N + [c]1ccc2cc(C3CC3)oc2c1                    4.171
C-C   NCc1ccc2c[c]oc2c1 + [CH]1CC1                       5.303
N-H   [NH]Cc1ccc2cc(C3CC3)oc2c1 + hydrogen atom ([H])    4.349
C-H   N[CH]c1ccc2cc(C3CC3)oc2c1 + hydrogen atom ([H])    3.491
C-H   NCc1[c]cc2cc(C3CC3)oc2c1 + hydrogen atom ([H])     4.893
C-H   NCc1c[c]c2cc(C3CC3)oc2c1 + hydrogen atom ([H])     4.906
C-H   NCc1ccc2[c]c(C3CC3)oc2c1 + hydrogen atom ([H])     5.214
C-H   NCc1ccc2cc([C]3CC3)oc2c1 + hydrogen atom ([H])     4.161
C-H   NCc1ccc2cc(C3[CH]C3)oc2c1 + hydrogen atom ([H])    4.757
C-H   NCc1[c]c2oc(C3CC3)cc2cc1 + hydrogen atom ([H])     4.970

NCc1ccc2cc(C=O)oc2c1

bond  radicals formed                                  bond dissociation enthalpy (eV)
C-N   amino radical ([NH2]) + [CH2]c1ccc2cc(C=O)oc2c1  3.117
C-C   [CH2]N + O=Cc1cc2cc[c]cc2o1                      4.153
C-C   NCc1ccc2c[c]oc2c1 + formyl radical ([CH]=O)      4.566
N-H   [NH]Cc1ccc2cc(C=O)oc2c1 + hydrogen atom ([H])    4.351
C-H   N[CH]c1ccc2cc(C=O)oc2c1 + hydrogen atom ([H])    3.378
C-H   NCc1[c]cc2cc(C=O)oc2c1 + hydrogen atom ([H])     4.900
C-H   NCc1c[c]c2cc(C=O)oc2c1 + hydrogen atom ([H])     4.924
C-H   NCc1ccc2[c]c(C=O)oc2c1 + hydrogen atom ([H])     5.230
C-H   NCc1ccc2cc([C]=O)oc2c1 + hydrogen atom ([H])     3.953
C-H   NCc1[c]c2oc(C=O)cc2cc1 + hydrogen atom ([H])     4.997

NCc1ccc2cc(Cc3ccccc3)oc2c1

bond  radicals formed                                        bond dissociation enthalpy (eV)
C-N   amino radical ([NH2]) + [CH2]c1ccc2cc(Cc3ccccc3)oc2c1  3.136
C-C   [CH2]N + [c]1ccc2cc(Cc3ccccc3)oc2c1                    4.137
C-C   NCc1ccc2c[c]oc2c1 + benzyl radical ([CH2]c1ccccc1)     4.358
C-C   [CH2]c1cc2ccc(CN)cc2o1 + phenyl radical ([c]1ccccc1)   3.785
N-H   [NH]Cc1ccc2cc(Cc3ccccc3)oc2c1 + hydrogen atom ([H])    4.352
C-H   N[CH]c1ccc2cc(Cc3ccccc3)oc2c1 + hydrogen atom ([H])    3.460
C-H   NCc1[c]cc2cc(Cc3ccccc3)oc2c1 + hydrogen atom ([H])     4.897
C-H   NCc1c[c]c2cc(Cc3ccccc3)oc2c1 + hydrogen atom ([H])     4.909
C-H   NCc1ccc2[c]c(Cc3ccccc3)oc2c1 + hydrogen atom ([H])     5.224
C-H   NCc1ccc2cc([CH]c3ccccc3)oc2c1 + hydrogen atom ([H])    3.462
C-H   NCc1ccc2cc(Cc3[c]cccc3)oc2c1 + hydrogen atom ([H])     4.895
C-H   NCc1ccc2cc(Cc3c[c]ccc3)oc2c1 + hydrogen atom ([H])     4.886
C-H   NCc1ccc2cc(Cc3cc[c]cc3)oc2c1 + hydrogen atom ([H])     4.896
C-H   NCc1[c]c2oc(Cc3ccccc3)cc2cc1 + hydrogen atom ([H])     4.974

Nc1cc2ccc(-c3ccccc3)cc2o1

bond  radicals formed                                     bond dissociation enthalpy (eV)
C-N   amino radical ([NH2]) + [c]1cc2ccc(-c3ccccc3)cc2o1  4.896
C-C   Nc1cc2cc[c]cc2o1 + phenyl radical ([c]1ccccc1)      5.138
N-H   [NH]c1cc2ccc(-c3ccccc3)cc2o1 + hydrogen atom ([H])  3.436
C-H   Nc1[c]c2ccc(-c3ccccc3)cc2o1 + hydrogen atom ([H])   5.242
C-H   Nc1cc2[c]cc(-c3ccccc3)cc2o1 + hydrogen atom ([H])   4.914
C-H   Nc1cc2c[c]c(-c3ccccc3)cc2o1 + hydrogen atom ([H])   4.891
C-H   Nc1cc2ccc(-c3[c]cccc3)cc2o1 + hydrogen atom ([H])   4.873
C-H   Nc1cc2ccc(-c3c[c]ccc3)cc2o1 + hydrogen atom ([H])   4.875
C-H   Nc1cc2ccc(-c3cc[c]cc3)cc2o1 + hydrogen atom ([H])   4.896
C-H   Nc1cc2ccc(-c3ccccc3)[c]c2o1 + hydrogen atom ([H])   4.978